Conformers, calculated (gas phase, atoms numbered as in the SMILES, hydrogens last, ±0.1 kcal/mol)

**C#CC/C=C\c1cccc(Cc2ccccc2)c1**

{"conformer": "1", "shape": "C2-C3-C4-C5 -146°; C4-C5-C6-C7 144°; C9-C10-C11-C12 -144°; C10-C11-C12-C13 66°", "delta_e_kcal_per_mol": 0.00}
{"conformer": "2", "shape": "C2-C3-C4-C5 -102°; C4-C5-C6-C7 -142°; C9-C10-C11-C12 -58°; C10-C11-C12-C13 -62°", "delta_e_kcal_per_mol": 0.41}
{"conformer": "3", "shape": "C2-C3-C4-C5 -103°; C4-C5-C6-C7 40°; C9-C10-C11-C12 123°; C10-C11-C12-C13 132°", "delta_e_kcal_per_mol": 0.62}
{"conformer": "4", "shape": "C2-C3-C4-C5 -104°; C4-C5-C6-C7 41°; C9-C10-C11-C12 66°; C10-C11-C12-C13 -132°", "delta_e_kcal_per_mol": 0.68}
{"conformer": "5", "shape": "C2-C3-C4-C5 142°; C4-C5-C6-C7 -143°; C9-C10-C11-C12 -140°; C10-C11-C12-C13 66°", "delta_e_kcal_per_mol": 0.86}

**C#CC/C=C/c1cccc(NC(C)=O)c1**

{"conformer": "1", "shape": "C2-C3-C4-C5 0°; C4-C5-C6-C7 -171°; C9-C10-N11-C12 175°; C10-N11-C12-C13 -177°", "delta_e_kcal_per_mol": 0.00}
{"conformer": "2", "shape": "C2-C3-C4-C5 0°; C4-C5-C6-C7 -5°; C9-C10-N11-C12 2°; C10-N11-C12-C13 177°", "delta_e_kcal_per_mol": 0.44}
{"conformer": "3", "shape": "C2-C3-C4-C5 0°; C4-C5-C6-C7 12°; C9-C10-N11-C12 178°; C10-N11-C12-C13 -177°", "delta_e_kcal_per_mol": 0.59}
{"conformer": "4", "shape": "C2-C3-C4-C5 1°; C4-C5-C6-C7 165°; C9-C10-N11-C12 -7°; C10-N11-C12-C13 -176°", "delta_e_kcal_per_mol": 0.69}
{"conformer": "5", "shape": "C2-C3-C4-C5 -125°; C4-C5-C6-C7 9°; C9-C10-N11-C12 175°; C10-N11-C12-C13 -177°", "delta_e_kcal_per_mol": 1.00}

**C#CC/C=C/c1cccc(S(C)(=O)=O)c1**

{"conformer": "1", "shape": "C2-C3-C4-C5 0°; C4-C5-C6-C7 -165°; C9-C10-S11-C12 -87°", "delta_e_kcal_per_mol": 0.00}
{"conformer": "2", "shape": "C2-C3-C4-C5 0°; C4-C5-C6-C7 11°; C9-C10-S11-C12 90°", "delta_e_kcal_per_mol": 0.34}
{"conformer": "3", "shape": "C2-C3-C4-C5 -121°; C4-C5-C6-C7 -169°; C9-C10-S11-C12 92°", "delta_e_kcal_per_mol": 0.87}
{"conformer": "4", "shape": "C2-C3-C4-C5 -124°; C4-C5-C6-C7 -179°; C9-C10-S11-C12 -88°", "delta_e_kcal_per_mol": 0.99}

**C#CC/C=C\c1cccc(S(C)(=O)=O)c1**

{"conformer": "1", "shape": "C2-C3-C4-C5 -99°; C4-C5-C6-C7 -136°; C9-C10-S11-C12 110°", "delta_e_kcal_per_mol": 0.00}
{"conformer": "2", "shape": "C2-C3-C4-C5 103°; C4-C5-C6-C7 -40°; C9-C10-S11-C12 89°", "delta_e_kcal_per_mol": 0.17}
{"conformer": "3", "shape": "C2-C3-C4-C5 102°; C4-C5-C6-C7 -40°; C9-C10-S11-C12 -89°", "delta_e_kcal_per_mol": 0.17}
{"conformer": "4", "shape": "C2-C3-C4-C5 -101°; C4-C5-C6-C7 -144°; C9-C10-S11-C12 -94°", "delta_e_kcal_per_mol": 0.22}